# Computed vibrations of FC(F)N[C@H]1CCC[C@H](Cl)CC1, C8H14ClF2N (isolated molecules, harmonic)

Frequencies (harmonic, cm-1): 43, 50, 83, 115, 148, 198, 241, 272, 323, 340, 384, 400, 449, 513, 529, 565, 583, 620, 716, 763, 766, 845, 854, 879, 949, 976, 1001, 1018, 1027, 1044, 1067, 1111, 1128, 1155, 1161, 1201, 1226, 1241, 1249, 1258, 1288, 1320, 1346, 1367, 1371, 1377, 1381, 1394, 1406, 1411, 1420, 1425, 1480, 1486, 1492, 1506, 1511, 1528, 3004, 3019, 3021, 3038, 3045, 3058, 3073, 3089, 3090, 3092, 3098, 3100, 3136, 3526
Zero-point energy: 583 kJ/mol
Entropy at 298.15 K (vibrations below 60 cm^-1 counted as 60): 452.5 J/(mol K)
Rotational constants (GHz): 1.690, 0.361, 0.338